## Computed vibrations (isolated molecules, harmonic)

### O[C@@H](c1ccc2cc(C(F)F)ccc2c1)[C@@H]1CCC[C@H]2CCC[C@@H]21, C21H24F2O

Vibrational wavenumbers, cm⁻¹: 20, 24, 27, 44, 78, 84, 105, 113, 139, 173, 183, 197, 202, 234, 242, 304, 326, 333, 348, 361, 373, 393, 412, 436, 467, 487, 488, 525, 526, 540, 551, 572, 616, 621, 654, 662, 697, 762, 772, 789, 795, 802, 829, 836, 851, 870, 873, 890, 908, 916, 921, 928, 939, 958, 977, 981, 988, 990, 1013, 1031, 1044, 1059, 1076, 1098, 1101, 1102, 1114, 1130, 1141, 1147, 1166, 1174, 1182, 1190, 1207, 1222, 1236, 1239, 1254, 1264, 1282, 1286, 1291, 1295, 1312, 1320, 1323, 1328, 1339, 1346, 1348, 1367, 1371, 1376, 1387, 1388, 1400, 1402, 1412, 1419, 1426, 1427, 1451, 1488, 1493, 1495, 1500, 1504, 1521, 1524, 1545, 1624, 1657, 1686, 2965, 2988, 3008, 3011, 3022, 3025, 3034, 3037, 3058, 3065, 3068, 3075, 3083, 3084, 3086, 3103, 3120, 3156, 3176, 3178, 3197, 3198, 3199, 3823
Zero-point energy: 1073 kJ/mol
Entropy at 298.15 K (vibrations below 60 cm^-1 counted as 60): 619.4 J/(mol K)
Rotational constants (GHz): 0.734, 0.089, 0.085

### O[C@@H](c1ccc2cc[nH]c2c1)[C@@H]1CCC[C@@H]2CCCC[C@@H]21, C19H25NO

Vibrational wavenumbers, cm⁻¹: 29, 32, 50, 83, 108, 140, 159, 171, 185, 205, 231, 234, 264, 285, 302, 341, 381, 386, 395, 405, 427, 436, 462, 479, 506, 555, 564, 590, 616, 644, 673, 700, 729, 748, 775, 779, 785, 802, 829, 836, 862, 868, 868, 872, 895, 904, 912, 946, 956, 972, 977, 999, 1016, 1028, 1048, 1072, 1083, 1087, 1101, 1110, 1114, 1119, 1139, 1146, 1148, 1169, 1173, 1183, 1217, 1232, 1235, 1259, 1264, 1274, 1287, 1297, 1317, 1319, 1327, 1331, 1335, 1341, 1351, 1361, 1368, 1373, 1375, 1379, 1381, 1389, 1392, 1394, 1416, 1424, 1448, 1486, 1492, 1492, 1495, 1501, 1505, 1513, 1520, 1540, 1550, 1619, 1673, 2992, 3008, 3016, 3018, 3025, 3026, 3030, 3034, 3038, 3045, 3057, 3067, 3067, 3068, 3069, 3081, 3088, 3094, 3168, 3179, 3195, 3251, 3270, 3692, 3832
Zero-point energy: 1070 kJ/mol
Entropy at 298.15 K (vibrations below 60 cm^-1 counted as 60): 565.2 J/(mol K)
Rotational constants (GHz): 0.829, 0.144, 0.139

### O[C@@H](c1ccc2ccccc2c1)[C@@H]1CCC[C@H]2[C@@H]1C[C@H]1CS[C@@H]12, C21H24OS

Vibrational wavenumbers, cm⁻¹: 24, 27, 41, 72, 102, 138, 144, 154, 173, 184, 188, 231, 246, 278, 288, 311, 333, 376, 394, 420, 426, 451, 467, 482, 486, 518, 523, 545, 562, 587, 596, 634, 642, 671, 677, 745, 762, 776, 783, 784, 792, 836, 837, 865, 873, 883, 894, 903, 911, 932, 958, 966, 972, 977, 984, 988, 998, 1020, 1038, 1060, 1066, 1077, 1086, 1104, 1117, 1128, 1133, 1145, 1146, 1160, 1165, 1172, 1181, 1194, 1198, 1214, 1228, 1247, 1254, 1263, 1279, 1281, 1290, 1290, 1303, 1318, 1323, 1333, 1342, 1353, 1357, 1370, 1387, 1392, 1395, 1398, 1407, 1415, 1421, 1430, 1476, 1487, 1493, 1500, 1506, 1508, 1520, 1550, 1622, 1646, 1681, 2999, 3017, 3019, 3029, 3030, 3035, 3045, 3048, 3056, 3069, 3069, 3080, 3089, 3095, 3114, 3149, 3157, 3173, 3174, 3177, 3193, 3195, 3206, 3832
Zero-point energy: 1061 kJ/mol
Entropy at 298.15 K (vibrations below 60 cm^-1 counted as 60): 587.3 J/(mol K)
Rotational constants (GHz): 0.659, 0.100, 0.099

### O[C@@H](c1ccc2ccccc2c1)[C@H]1CCC[C@@H]2[C@@H]1C[C@H]1CS[C@H]12, C21H24OS

Vibrational wavenumbers, cm⁻¹: 22, 26, 46, 53, 79, 111, 125, 142, 178, 187, 194, 220, 265, 283, 309, 324, 339, 361, 392, 409, 418, 438, 442, 473, 484, 519, 521, 543, 574, 588, 632, 636, 657, 696, 725, 756, 773, 782, 786, 792, 833, 840, 851, 854, 873, 878, 894, 901, 907, 920, 944, 947, 971, 972, 993, 997, 1006, 1015, 1038, 1048, 1055, 1070, 1083, 1093, 1120, 1131, 1134, 1144, 1154, 1155, 1158, 1172, 1184, 1193, 1203, 1223, 1229, 1236, 1240, 1255, 1273, 1279, 1289, 1294, 1300, 1304, 1332, 1336, 1342, 1343, 1352, 1361, 1380, 1386, 1392, 1395, 1404, 1411, 1416, 1423, 1475, 1489, 1490, 1494, 1501, 1504, 1505, 1550, 1620, 1644, 1681, 2987, 2992, 3002, 3012, 3016, 3021, 3026, 3035, 3067, 3071, 3076, 3078, 3087, 3088, 3102, 3134, 3150, 3172, 3173, 3176, 3192, 3201, 3205, 3836
Zero-point energy: 1059 kJ/mol
Entropy at 298.15 K (vibrations below 60 cm^-1 counted as 60): 593.3 J/(mol K)
Rotational constants (GHz): 0.577, 0.102, 0.098

### O[C@@H](c1ccc2ccccc2c1)[C@H]1CCC[C@H]2[C@@H]1C[C@@H]1CS[C@@H]12, C21H24OS

Vibrational wavenumbers, cm⁻¹: 16, 20, 43, 73, 78, 111, 142, 157, 181, 184, 212, 245, 259, 293, 310, 325, 349, 373, 378, 404, 426, 441, 457, 483, 504, 520, 537, 552, 580, 606, 633, 674, 682, 711, 756, 757, 778, 781, 785, 793, 804, 835, 847, 865, 871, 879, 896, 898, 907, 909, 917, 958, 967, 971, 988, 996, 997, 1019, 1027, 1038, 1045, 1056, 1065, 1076, 1080, 1096, 1136, 1144, 1150, 1159, 1168, 1173, 1182, 1193, 1198, 1208, 1230, 1237, 1241, 1250, 1279, 1290, 1290, 1294, 1299, 1305, 1323, 1331, 1337, 1345, 1354, 1372, 1376, 1387, 1393, 1395, 1399, 1404, 1425, 1432, 1476, 1486, 1493, 1496, 1502, 1506, 1511, 1550, 1622, 1646, 1681, 3002, 3013, 3021, 3028, 3033, 3035, 3042, 3047, 3061, 3066, 3078, 3083, 3091, 3097, 3109, 3127, 3158, 3171, 3174, 3178, 3192, 3193, 3205, 3830
Zero-point energy: 1061 kJ/mol
Entropy at 298.15 K (vibrations below 60 cm^-1 counted as 60): 585.1 J/(mol K)
Rotational constants (GHz): 0.354, 0.184, 0.141

### O[C@@H](c1ccc2ccccc2c1)N1CC[C@@H]2CCS[C@@H]2CC1, C19H23NOS

Vibrational wavenumbers, cm⁻¹: 24, 26, 37, 75, 84, 122, 141, 178, 185, 203, 205, 243, 265, 300, 324, 332, 345, 352, 367, 404, 421, 446, 468, 482, 501, 507, 523, 530, 585, 628, 632, 649, 676, 708, 718, 748, 775, 782, 787, 794, 839, 850, 863, 875, 892, 916, 932, 938, 956, 967, 974, 976, 989, 992, 998, 1022, 1034, 1038, 1063, 1072, 1084, 1091, 1116, 1139, 1147, 1157, 1172, 1177, 1186, 1194, 1197, 1214, 1224, 1234, 1248, 1262, 1274, 1287, 1290, 1299, 1316, 1350, 1352, 1360, 1369, 1376, 1382, 1387, 1389, 1409, 1412, 1418, 1422, 1434, 1469, 1478, 1489, 1496, 1502, 1503, 1503, 1514, 1549, 1618, 1643, 1679, 2923, 2965, 3022, 3027, 3041, 3044, 3051, 3061, 3067, 3075, 3079, 3084, 3090, 3096, 3124, 3173, 3175, 3177, 3181, 3192, 3204, 3205, 3813
Zero-point energy: 1013 kJ/mol
Entropy at 298.15 K (vibrations below 60 cm^-1 counted as 60): 580.3 J/(mol K)
Rotational constants (GHz): 0.497, 0.127, 0.111